Computed enthalpies of isomers (gas phase, 298.15 K)

C6H10O3 (±0.19 kcal/mol):

isomer           ΔH relative to the lowest isomer listed (kcal/mol)
CC(=O)O/C=C\CCO  0.0
CC(=O)O/C=C/CCO  0.2

C11H14N4O2S (±0.8 kcal/mol):

isomer                                   ΔH relative to the lowest isomer listed (kcal/mol)
CC(C)(C)c1nc(S(N)(=O)=O)nc2ncccc12       0.0
CC(=O)[C@@H](C)Oc1nc(N(C)c2ccsn2)c[nH]1  8.5
CS(=O)(=O)c1ccnnc1CCCc1ncc[nH]1          26.5
O/N=C/c1c[nH]cc1CCCN(O)c1cnsc1           80.4